Deprotonation enthalpies (computed, gas phase, 298.15 K, ±0.02 eV)

O=C1OC(Cl)CC1c1ccccc1:

| ion formed | atom | deprotonation enthalpy (eV) |
| --- | --- | --- |
| O=C1OC(Cl)C[C-]1c1ccccc1 | C | 14.762 |

O=C1OC(F)CC1C(F)(F)F:

| ion formed | atom | deprotonation enthalpy (eV) |
| --- | --- | --- |
| O=C1OC(F)C[C-]1C(F)(F)F | C | 14.836 |

O=C1OC(F)CC1CO:

| ion formed | atom | deprotonation enthalpy (eV) |
| --- | --- | --- |
| O=C1OC(F)C[C-]1CO | C | 15.373 |
| O=C1OC(F)CC1C[O-] | O | 15.669 |

O=C1OC(F)CC1Cc1ccccc1:

| ion formed | atom | deprotonation enthalpy (eV) |
| --- | --- | --- |
| O=C1OC(F)C[C-]1Cc1ccccc1 | C | 15.466 |